**Proton affinities (calculated, isolated molecules, 298.15 K, ±0.5 kcal/mol)**

CC(C)C(O)C(=O)OCC#N:

| ion formed | atom | proton affinity (kcal/mol) |
| --- | --- | --- |
| CC(C)C(O)C(=[OH+])OCC#N | O | 192.3 |
| CC(C)C([OH2+])C(=O)OCC#N | O | 187.8 |
| CC(C)C(O)C(=O)[OH+]CC#N | O | 174.9 |

CSCN=CCN(C)C:

| ion formed | atom | proton affinity (kcal/mol) |
| --- | --- | --- |
| CSCN=CC[NH+](C)C | N | 234.0 |
| CSC[NH+]=CCN(C)C | N | 230.9 |
| C[SH+]CN=CCN(C)C | S | 204.3 |

CC(C)(C)c1cnc(C2CC2)nc1:

| ion formed | atom | proton affinity (kcal/mol) |
| --- | --- | --- |
| CC(C)(C)c1cnc(C2CC2)[nH+]c1 | N | 227.3 |

C=CCCCCOC(F)(F)F:

| ion formed | atom | proton affinity (kcal/mol) |
| --- | --- | --- |
| C=CCCCC[OH+]C(F)(F)F | O | 181.2 |

CCCN(C)C(=O)CS(C)(=O)=O:

| ion formed | atom | proton affinity (kcal/mol) |
| --- | --- | --- |
| CCCN(C)C(=[OH+])CS(C)(=O)=O | O | 216.4 |

COCC=CC=Nc1ccco1:

| ion formed | atom | proton affinity (kcal/mol) |
| --- | --- | --- |
| COCC=CC=[NH+]c1ccco1 | N | 226.4 |